Distorted molecules, computed positions (Å) and forces (meV/Å, ±9). Atoms in the order of the SMILES, hydrogens last

## CSC[C@@H](Br)B(O)O

Energy above the relaxed shape: 6039 meV

atom x y z Fx Fy Fz
C1 1.907 -0.916 0.972 -9780 5041 14742
S2 0.054 -1.630 1.028 2653 1243 179
C3 -0.280 -1.264 -0.651 -5360 7127 3842
C4 -0.204 0.444 -1.156 3709 -2111 7135
Br5 -1.152 0.547 -2.643 -1492 498 -3360
B6 -0.962 1.311 0.222 -1263 -3127 -4845
O7 -2.408 1.174 0.209 8497 6384 8400
O8 -0.263 2.085 1.060 5732 -3880 -4631
H9 1.909 0.188 0.973 -282 -665 -25
H10 2.427 -1.267 0.380 8610 -6509 -10460
H11 2.252 -1.277 2.142 -656 1123 -3426
H12 -1.294 -1.501 -0.860 -902 -398 -76
H13 0.285 -1.741 -1.203 5522 -4470 -5573
H14 1.012 0.542 -1.176 -3113 399 -585
H15 -2.875 0.758 -0.341 -4959 -5239 -7128
H16 -0.936 2.400 1.458 -6916 4585 5811

## C=C[C@@H](C[C@H](C=C)S(C)(=O)=O)C(F)F

Energy above the relaxed shape: 1424 meV

atom x y z Fx Fy Fz
C1 0.750 -0.347 2.944 -3139 -2658 -3710
C2 0.080 -1.153 1.992 2998 513 2723
C3 -1.045 -0.681 1.205 -3248 -920 -1738
C4 -0.831 -0.772 -0.386 1543 -2895 3561
C5 0.272 0.161 -0.755 296 651 2109
C6 -0.098 1.558 -0.566 -3388 1817 -1974
C7 0.511 2.487 0.122 1182 798 1501
S8 0.667 -0.186 -2.355 -14 -51 -5777
C9 2.065 0.910 -2.745 -129 -1766 -138
O10 1.170 -1.552 -2.443 -499 1258 379
O11 -0.451 0.215 -3.280 2264 -859 2548
C12 -2.379 -1.524 1.568 2295 -66 370
F13 -2.229 -2.866 1.235 -225 1202 145
F14 -3.423 -1.023 0.908 -371 -54 -379
H15 0.345 0.598 3.143 -206 1312 239
H16 1.535 -0.725 3.490 1573 -666 1107
H17 0.428 -2.225 1.840 -445 1524 71
H18 -1.405 0.326 1.429 559 145 270
H19 -0.525 -1.866 -0.550 -452 1622 -189
H20 -1.728 -0.565 -0.863 -1573 438 -1037
H21 1.150 0.080 -0.110 233 -930 -256
H22 -1.029 1.894 -1.092 729 -576 361
H23 0.219 3.521 0.335 -350 -585 -641
H24 1.390 2.203 0.657 755 -122 355
H25 1.804 1.934 -2.710 -399 898 311
H26 2.320 0.656 -3.792 30 -100 705
H27 2.841 0.628 -2.021 5 262 -467
H28 -2.568 -1.459 2.652 -24 -195 -447

## FC[SiH2]Cc1ccccc1

Energy above the relaxed shape: 1178 meV

atom x y z Fx Fy Fz
F1 -0.881 1.966 2.289 2178 164 5320
C2 -1.429 2.028 1.149 -845 -551 -7299
Si3 -2.268 0.344 0.714 690 96 1855
C4 -0.961 -1.064 0.945 -158 2490 936
C5 0.168 -0.799 -0.025 1007 501 4053
C6 1.292 -0.090 0.495 428 728 43
C7 2.383 0.148 -0.346 -1927 -1357 -1042
C8 2.382 -0.345 -1.689 495 741 1376
C9 1.309 -1.071 -2.127 -447 845 3446
C10 0.232 -1.340 -1.243 -546 -515 -2941
H11 -0.592 2.137 0.327 -1299 9 1243
H12 -2.086 2.895 0.979 84 -134 450
H13 -2.748 0.346 -0.616 -430 49 -1232
H14 -3.399 0.222 1.683 121 -219 -216
H15 -1.450 -1.964 0.773 -815 -1756 -501
H16 -0.698 -1.059 2.047 179 94 -1360
H17 1.303 0.318 1.558 -148 -668 -1565
H18 3.207 0.669 -0.009 1561 1023 742
H19 3.245 -0.150 -2.330 -388 -76 195
H20 1.356 -1.409 -3.066 -299 -1493 -3395
H21 -0.657 -1.890 -1.579 559 29 -111

## OC[C@@H]1CO1

Energy above the relaxed shape: 5797 meV

atom x y z Fx Fy Fz
O1 -0.109 0.872 -1.798 5444 -1315 5120
C2 -0.258 -0.561 -0.916 -9570 7426 -12892
C3 0.049 -0.590 0.273 3832 -859 19258
C4 0.104 0.544 1.325 -2468 3109 -7031
O5 1.297 0.101 0.849 1003 -1291 -2067
H6 0.958 1.130 -1.169 -4448 -648 -2998
H7 -1.468 -0.425 -1.029 2623 -1319 315
H8 0.102 -1.214 -1.522 2167 -4144 -3908
H9 -0.197 -1.655 0.873 1000 2649 -1847
H10 -0.358 1.640 0.825 1537 -2974 1742
H11 0.018 0.403 2.297 -1121 -633 4307

## CO/C=C\[C@@H]1C[C@@H]1CO

Energy above the relaxed shape: 1513 meV

atom x y z Fx Fy Fz
C1 1.908 1.776 1.601 -1633 -818 1952
O2 0.665 1.273 0.963 1621 -528 1472
C3 0.174 0.131 1.646 404 1918 -2221
C4 -0.806 -0.544 1.082 -81 3496 -3331
C5 -1.477 -0.029 -0.260 -1562 279 5062
C6 -2.149 -1.062 -1.077 4090 -3649 1747
C7 -0.963 -0.309 -1.537 3429 -1116 -2750
C8 0.474 -1.017 -1.651 -2773 -520 -448
O9 1.496 -0.121 -1.544 600 2982 2399
H10 2.231 2.621 1.095 532 1186 -1629
H11 2.718 1.019 1.669 -755 338 -89
H12 1.666 2.234 2.619 167 -1186 -964
H13 0.686 -0.113 2.520 582 -347 1383
H14 -1.233 -1.269 1.622 -1541 -2841 1544
H15 -2.148 0.841 -0.174 906 -108 349
H16 -3.024 -0.950 -1.511 -3938 838 -1805
H17 -1.915 -2.139 -0.796 -392 1464 -323
H18 -1.124 0.451 -2.271 78 251 -483
H19 0.566 -1.433 -2.694 -205 -184 1286
H20 0.517 -1.765 -0.809 -111 176 -1099
H21 1.278 0.498 -0.740 585 -1629 -2057

## CC(C)C(=N)Cc1ccncc1

Energy above the relaxed shape: 2087 meV

atom x y z Fx Fy Fz
C1 -0.676 0.664 -1.838 2011 486 -4450
C2 0.752 0.319 -1.458 -1840 -1505 5001
C3 1.789 0.314 -2.464 -633 -4887 -2418
C4 0.661 -1.126 -0.681 416 5431 -2879
N5 0.381 -2.155 -1.269 -1494 -3916 -2459
C6 0.959 -1.085 0.689 2658 -645 4359
C7 -0.011 -0.410 1.595 -2255 1925 219
C8 0.207 0.847 2.240 1750 -663 -333
C9 -0.830 1.491 2.963 2276 -1411 -2573
N10 -2.054 1.087 2.927 -2137 -1425 813
C11 -2.317 -0.122 2.382 4314 588 -1377
C12 -1.359 -0.892 1.652 1580 5093 3330
H13 -0.971 -0.029 -2.656 -117 209 440
H14 -1.421 0.658 -1.122 -1041 99 1783
H15 -0.589 1.645 -2.372 -605 -468 602
H16 0.987 1.071 -0.667 250 -556 -305
H17 1.437 -0.406 -3.364 871 1438 1795
H18 2.757 -0.063 -2.141 -92 216 162
H19 1.830 1.229 -2.859 708 3576 -1754
H20 0.124 -2.074 -2.282 548 293 1113
H21 1.957 -0.586 0.872 -815 -468 -387
H22 1.069 -2.122 1.064 14 375 -236
H23 1.250 1.355 2.149 -1937 -995 320
H24 -0.591 2.427 3.328 87 1822 1100
H25 -3.264 -0.457 2.413 -3244 -881 198
H26 -1.610 -1.690 1.130 -1271 -3728 -2064

## O=[N+]([O-])Nc1ccc(O)o1

Energy above the relaxed shape: 1172 meV

atom x y z Fx Fy Fz
O1 0.395 -3.504 0.940 365 2274 -969
N2 0.720 -2.349 0.514 -1707 -3122 2981
O3 1.561 -2.093 -0.256 1663 538 -2051
N4 0.118 -1.286 1.206 -2464 235 127
C5 -0.013 -0.091 0.472 4418 1994 5444
C6 0.653 1.140 0.773 -1977 -3687 -2352
C7 0.256 1.914 -0.323 515 3882 390
C8 -0.688 1.275 -1.014 1871 -881 2326
O9 -1.302 1.619 -2.068 -4022 -1638 -4250
O10 -0.849 0.066 -0.475 -3064 -1495 -3566
H11 -0.784 -1.626 1.621 1387 70 -524
H12 1.395 1.308 1.475 1055 201 1128
H13 0.472 2.980 -0.487 108 -793 -12
H14 -1.871 0.833 -2.461 1852 2422 1326

## O/C(=C/S)CCF

Energy above the relaxed shape: 337 meV

atom x y z Fx Fy Fz
O1 1.692 -0.508 -0.673 985 -700 220
C2 0.537 0.133 -0.530 -1019 3471 -1700
C3 0.415 1.393 -1.148 -50 -2845 2044
S4 -1.050 2.349 -0.972 200 18 -687
C5 -0.566 -0.566 0.156 591 -2274 -26
C6 -0.252 -0.976 1.584 325 3239 760
F7 0.839 -1.812 1.631 283 -466 -77
H8 1.723 -1.235 -0.039 97 54 -123
H9 1.315 1.803 -1.551 216 321 -375
H10 -1.360 2.347 -2.291 -95 111 404
H11 -0.748 -1.524 -0.369 -16 379 -106
H12 -1.456 -0.003 0.103 -934 678 132
H13 0.042 0.006 2.132 -461 -1747 -497
H14 -1.088 -1.437 2.088 -119 -240 32